# Geometry (calculated, isolated molecules, Å, at the energy minimum)

34
C11H20N2O
H 0.3815 1.0974 -0.3352
H 3.6393 2.3147 -0.3047
O 3.0891 0.6011 1.3949
C 0.2028 0.2893 1.6418
H -2.1163 -2.7004 -2.3289
H 0.1471 3.1065 0.9285
C -1.1559 -0.3680 1.4154
H -0.0946 -2.6000 -1.0087
C -0.7821 -1.1079 -3.1167
H -1.6475 -0.5079 2.3809
H -0.9856 3.3664 2.0487
N 2.6751 2.0300 -0.3058
H 1.6994 -1.5794 0.2562
H -0.5767 1.4968 3.2222
H -1.7861 0.3139 0.8410
H -2.9836 -1.1654 -2.7842
H -0.8586 -0.2845 -3.8104
C -2.0536 -1.6359 -2.5045
C 0.9503 0.4242 0.3118
H -0.4889 -2.4067 1.3543
H 2.1433 2.1854 -1.1418
C 1.0865 -0.9368 -0.3806
H 1.0462 1.9480 2.7205
H 0.8097 -0.3571 2.2837
H -1.3860 0.1471 -1.4141
H -2.0174 -2.1410 0.5260
C -1.0808 -0.8601 -1.6661
H -0.0053 -1.8241 -3.3444
C -1.0295 -1.7120 0.7050
C -0.2741 -1.5920 -0.6197
C 0.0653 1.6349 2.3511
H 1.6130 -0.8217 -1.3317
N -0.5599 2.6440 1.4851
C 2.3341 1.0014 0.5302
SMILES: NC[C@H]1CC[C@@H](C2CC2)C[C@@H]1C(N)=O

15
C3H5N5OS
H -1.6476 3.6778 -1.0117
N -0.1260 0.8851 -0.4440
N -0.0878 -0.2680 0.2229
N 0.8845 1.0487 -1.2922
N 1.6235 -0.0131 -1.1996
N -0.9851 2.9293 -1.0707
C 0.4407 -2.8264 1.3980
C 1.0146 -0.8085 -0.2691
O -2.0574 1.6848 0.5183
H -0.1895 2.9799 -1.6802
C -1.1719 1.8694 -0.2654
H 0.7443 -3.8080 1.7518
S 1.6699 -2.3498 0.1708
H 0.4338 -2.1201 2.2222
H -0.5460 -2.8810 0.9488
SMILES: CSc1nnn(C(N)=O)n1

31
C13H15F3
H -1.8261 1.7428 -1.3372
F 3.5055 0.6014 3.7126
H -0.2875 2.6662 -3.1355
C 0.0393 0.8823 -1.9580
C 1.2390 -1.5811 2.0039
C -0.4136 -0.2833 0.7990
H -1.9210 -0.5020 -3.2391
C 0.1989 -1.5010 1.0835
C 1.0786 0.7939 2.3775
H 1.1107 1.7239 -3.6478
C -2.2256 -0.2875 -2.2164
H -2.6550 -2.0307 -0.8283
H -0.5156 1.1721 -4.0371
F 2.2837 -0.7072 4.9032
C -1.5362 -0.1721 -0.1864
C 2.7728 -0.5177 3.6671
C -1.8775 -1.3363 -1.1386
C 0.0391 0.8608 1.4633
H -0.4259 1.8157 1.2531
H -0.9876 -1.9008 -1.4140
H 0.6566 1.3880 -1.2126
H 1.4262 1.6866 2.8768
H 0.4757 -0.1120 -2.0904
H 1.7075 -2.5314 2.2149
C 0.0919 1.6528 -3.2704
F 3.6104 -1.5327 3.4256
H -2.4429 0.1282 0.3445
C 1.6814 -0.4325 2.6451
H -3.2850 -0.0379 -2.2061
C -1.3815 0.7510 -1.4367
H -0.1365 -2.3995 0.5845
SMILES: CC[C@H]1CC[C@H]1c1ccc(C(F)(F)F)cc1

42
C13H19N7O2S
C -2.9208 1.2387 1.1527
C 3.6180 -2.7216 -2.0149
C -0.5664 -0.8388 -1.1052
H -5.1414 3.5877 0.9408
H 3.6020 1.2842 -0.0874
C -1.7722 -0.5791 1.3584
O 2.6095 -0.4753 -1.5959
C 2.6271 -0.2132 0.8708
N -1.0627 -0.3936 -2.0544
C -0.5394 -1.4166 1.2221
C 2.4542 -3.6529 -1.6746
H 3.8881 1.2497 1.5147
N 1.1964 -2.9458 -1.4400
H -3.8510 3.6228 -1.0869
H 1.4421 -2.7418 0.6063
H -2.6927 2.2938 -1.2808
N -2.8532 -1.0707 1.9138
H 4.5671 -3.2353 -1.8552
N 3.7738 0.6681 0.6970
H -1.3102 3.3573 0.6242
H -4.4574 3.2214 2.3732
C -2.2456 3.6223 1.1133
S -3.9853 0.1252 1.8996
C 1.3166 -2.1079 -0.2712
C 3.5965 -1.4552 -1.1977
H 4.5475 -1.0041 -0.9468
H 1.6822 0.3247 1.0143
H -4.4030 1.9383 -1.0019
H 3.5802 -2.4374 -3.0683
H 2.6813 -4.2139 -0.7658
H -2.5449 4.6207 0.7952
H -2.0774 3.6341 2.1906
O -0.0493 -2.0288 2.1371
N -1.7461 0.7114 0.9214
H 2.7822 -0.8335 1.7553
H 2.2964 -4.3798 -2.4690
N 0.0423 -1.4016 -0.0472
C 2.4659 -1.1164 -0.3259
C -3.5884 2.6175 -0.7545
H 0.9972 -2.3570 -2.2441
N -4.6158 2.8781 1.4337
C -3.3435 2.6243 0.7532
SMILES: CC(C)(N)c1nc(C(=O)N(C#N)[C@H]2NCC[C@H]3O[C@]32CN)ns1

42
C13H19N7O2S
H -2.9222 -0.3036 2.7292
H 1.0218 3.2391 3.7722
H 2.6941 1.2169 3.4956
H -1.2929 2.7549 4.1809
H 2.7852 -1.8211 -3.6403
H -3.4392 1.3386 4.4902
O 0.1014 -2.1349 0.6742
C -0.2436 -0.7502 -1.2185
H -0.5523 -3.0118 -4.9318
N -1.2431 -0.0133 -1.6448
C 0.2275 -0.9872 -3.3086
N 0.2712 -0.6236 -5.6542
N -3.5761 1.5070 3.5019
H 0.8666 -3.4984 -3.9890
C -2.6142 0.7460 2.7308
H -0.5515 -1.1801 2.6911
C 0.8458 2.1993 4.0506
H 1.7075 1.7035 2.1409
C 0.5250 -2.8933 -4.8258
H 0.7428 0.2682 -5.7424
C 2.3923 -1.2530 -4.4812
H 0.3571 -1.0957 -6.5443
H 1.0118 -3.2468 -5.7358
N 1.1543 -0.0833 3.0256
N -0.2992 2.4584 0.3509
C -0.6324 1.9174 3.9872
H 1.1511 2.0870 5.0930
C 1.6664 1.2800 3.1436
S -1.1714 0.0036 -3.2889
H 2.8648 -1.5985 -5.4005
N -0.2625 0.0699 1.0945
C 0.8793 -1.4273 -4.5905
C -0.2844 1.3353 0.6432
C -0.2051 -0.1569 2.5538
H -2.6499 1.0856 1.6961
H -3.4671 2.4979 3.3395
N 0.6141 -1.3249 -2.1058
H 2.6457 -0.2032 -4.3307
C -1.1829 0.7855 3.2365
C -0.0948 -1.0296 0.2431
H 1.2127 -0.5690 3.9103
O -1.0538 0.7116 4.6581
SMILES: CC(C)(N)c1nc(C(=O)N(C#N)[C@H]2NCC[C@@H]3O[C@@]32CN)ns1

28
C11H13NO3
O 0.2203 1.7422 -2.3106
C -0.3327 -0.6333 2.0125
C 0.8779 -0.7392 2.6992
C -2.5886 -0.3612 0.3857
H 0.5886 -1.8254 -0.6347
H 1.6812 -1.2415 -2.8939
C 1.7667 0.3236 2.7427
H -2.9133 -0.8731 1.2913
H -1.0042 -1.4788 1.9940
C 0.2454 1.6334 1.4026
C 1.4415 1.5123 2.0899
H 1.1155 -1.6667 3.2009
H -0.5388 1.4124 -1.8190
H 2.0641 -0.0847 -1.6331
H -3.4673 0.0105 -0.1385
O -2.1672 -2.5348 -0.5311
C -1.8888 -1.3612 -0.5229
N -0.9881 -0.7527 -1.4079
H -0.1196 0.2815 -3.7412
C 1.2509 -0.4606 -2.2592
C 0.2381 -1.0887 -1.3614
C -0.6438 0.5598 1.3673
H 2.7020 0.2313 3.2748
H 1.4604 1.0691 -3.7467
H -0.0134 2.5405 0.8759
O -1.7947 0.7721 0.6571
H 2.1273 2.3473 2.1104
C 0.6807 0.6659 -3.1042
SMILES: O=C(COc1ccccc1)/N=C/CCO